Conformers of CC/C=C\[C@H]1C[C@@H]1NC(C)=O (calculated, gas phase, atoms numbered as in the SMILES, hydrogens last, ±0.4 kJ/mol):

conformer: shape | relative energy (kJ/mol)
1: C1-C2-C3-C4 -123°; C3-C4-C5-C6 -118°; C6-C7-N8-C9 -149°; C7-N8-C9-C10 -177° | 0.0
2: C1-C2-C3-C4 -117°; C3-C4-C5-C6 52°; C6-C7-N8-C9 -145°; C7-N8-C9-C10 -174° | 0.9
3: C1-C2-C3-C4 121°; C3-C4-C5-C6 52°; C6-C7-N8-C9 -145°; C7-N8-C9-C10 -175° | 1.8
4: C1-C2-C3-C4 117°; C3-C4-C5-C6 -124°; C6-C7-N8-C9 78°; C7-N8-C9-C10 175° | 3.6
5: C1-C2-C3-C4 -122°; C3-C4-C5-C6 58°; C6-C7-N8-C9 -148°; C7-N8-C9-C10 9° | 4.2